## Reaction thermochemistry (calculated, isolated molecules, 298.15 K, from a machine-learned potential, ±0.8 kcal/mol)

reaction: type; reaction enthalpy (kcal/mol); Gibbs energy of reaction (kcal/mol)
CC(=O)Oc1nccc(O)n1 + methane, C → ethane, CC + O=COc1nccc(O)n1: exchange of groups with methane; 10.0; 9.5
CC(=O)Oc1nccc(O)n1 + nitric acid, O[N+](=O)[O-] → CC(=O)Oc1ncc([N+](=O)[O-])c(O)n1 + water, O: nitration of the aromatic ring with nitric acid; -25.3; -23.4
CC(=O)Oc1nccc(O)n1 + chlorine, ClCl → CC(=O)Oc1nc(O)cc(Cl)n1 + hydrogen chloride, Cl: chlorination of the aromatic ring; -29.7; -29.1
CC(=O)Oc1nccc(O)n1 + chlorine, ClCl → O=C(CCl)Oc1nccc(O)n1 + hydrogen chloride, Cl: chlorination of a saturated carbon; -22.5; -21.6
CC(=O)Oc1ncccn1 + methane, C → ethane, CC + O=COc1ncccn1: exchange of groups with methane; 10.7; 10.4
CC(=O)Oc1ncccn1 + chlorine, ClCl → CC(=O)Oc1nccc(Cl)n1 + hydrogen chloride, Cl: chlorination of the aromatic ring; -30.1; -29.4
CC(=O)Oc1ncccn1 + water, O → acetic acid, CC(=O)O + Oc1ncccn1: hydrolysis of the C(=O)-O bond; -7.7; -8.5
CC(=O)Oc1ncccn1 + chlorine, ClCl → CC(=O)Oc1ncc(Cl)cn1 + hydrogen chloride, Cl: chlorination of the aromatic ring; -26.8; -26.3
CC(=O)c1ccnc(-c2ccc(Cl)cc2)n1 + hydroxylamine, NO → CC(=NO)c1ccnc(-c2ccc(Cl)cc2)n1 + water, O: oxime formation; -12.3; -10.8
CC(=O)c1ccnc(-c2ccc(Cl)cc2)n1 + methane, C → ethane, CC + O=Cc1ccnc(-c2ccc(Cl)cc2)n1: exchange of groups with methane; 10.5; 9.7
CC(=O)c1ccnc(-c2ccc(Cl)cc2)n1 + chlorine, ClCl → O=C(CCl)c1ccnc(-c2ccc(Cl)cc2)n1 + hydrogen chloride, Cl: chlorination of a saturated carbon; -23.7; -23.0
CC(=O)c1ccnc(-c2ccc(Cl)cc2)n1 + methylamine, CN → CN=C(C)c1ccnc(-c2ccc(Cl)cc2)n1 + water, O: imine formation with methylamine; -2.5; -1.6
CC(=O)c1ccnc(-c2ccccc2)n1 + methylamine, CN → CN=C(C)c1ccnc(-c2ccccc2)n1 + water, O: imine formation with methylamine; -2.3; -1.3
CC(=O)c1ccnc(-c2ccccc2)n1 + nitric acid, O[N+](=O)[O-] → CC(=O)c1cc([N+](=O)[O-])nc(-c2ccccc2)n1 + water, O: nitration of the aromatic ring with nitric acid; -26.3; -25.0
CC(=O)c1ccnc(-c2ccccc2)n1 + chlorine, ClCl → CC(=O)c1ccnc(-c2ccc(Cl)cc2)n1 + hydrogen chloride, Cl: chlorination of the aromatic ring; -29.6; -29.1
CC(=O)c1ccnc(-c2ccccc2)n1 + chlorine, ClCl → O=C(CCl)c1ccnc(-c2ccccc2)n1 + hydrogen chloride, Cl: chlorination of a saturated carbon; -23.9; -23.2
CC(=O)c1ccnc(Br)n1 + methane, C → ethane, CC + O=Cc1ccnc(Br)n1: exchange of groups with methane; 10.8; 10.1
CC(=O)c1ccnc(Br)n1 + hydrogen chloride, Cl → CC(=O)c1ccnc(Cl)n1 + hydrogen bromide, Br: exchange of bromine for chlorine; 0.2; 0.2
CC(=O)c1ccnc(Br)n1 + methylamine, CN → CN=C(C)c1ccnc(Br)n1 + water, O: imine formation with methylamine; -3.1; -2.1
CC(=O)c1ccnc(Br)n1 + chlorine, ClCl → CC(=O)c1nc(Br)ncc1Cl + hydrogen chloride, Cl: chlorination of the aromatic ring; -22.3; -21.7
CC(=O)c1ccnc(C#N)n1 + nitric acid, O[N+](=O)[O-] → CC(=O)c1cc([N+](=O)[O-])nc(C#N)n1 + water, O: nitration of the aromatic ring with nitric acid; -22.9; -21.5
CC(=O)c1ccnc(C#N)n1 + hydrogen cyanide, C#N → CC(O)(C#N)c1ccnc(C#N)n1: addition of hydrogen cyanide to the carbonyl group; -8.9; 2.8
CC(=O)c1ccnc(C#N)n1 + chlorine, ClCl → N#Cc1nccc(C(=O)CCl)n1 + hydrogen chloride, Cl: chlorination of a saturated carbon; -22.9; -22.1
CC(=O)c1ccnc(C#N)n1 + water, O → CC(O)(O)c1ccnc(C#N)n1: hydration of the carbonyl group; -5.1; 6.8
CC(=O)c1ccnc(S(C)(=O)=O)n1 + hydrogen cyanide, C#N → CC(O)(C#N)c1ccnc(S(C)(=O)=O)n1: addition of hydrogen cyanide to the carbonyl group; -9.4; 2.4
CC(=O)c1ccnc(S(C)(=O)=O)n1 + chlorine, ClCl → CS(=O)(=O)c1nccc(C(=O)CCl)n1 + hydrogen chloride, Cl: chlorination of a saturated carbon; -23.3; -22.6
CC(=O)c1ccnc(S(C)(=O)=O)n1 + hydroxylamine, NO → CC(=NO)c1ccnc(S(C)(=O)=O)n1 + water, O: oxime formation; -13.0; -11.4
CC(=O)c1ccnc([N+](=O)[O-])n1 + chlorine, ClCl → O=C(CCl)c1ccnc([N+](=O)[O-])n1 + hydrogen chloride, Cl: chlorination of a saturated carbon; -23.3; -22.5
CC(=O)c1ccnc([N+](=O)[O-])n1 + hydroxylamine, NO → CC(=NO)c1ccnc([N+](=O)[O-])n1 + water, O: oxime formation; -13.6; -12.2
CC(=O)c1ccnc([N+](=O)[O-])n1 + nitric acid, O[N+](=O)[O-] → CC(=O)c1cc([N+](=O)[O-])nc([N+](=O)[O-])n1 + water, O: nitration of the aromatic ring with nitric acid; -22.3; -21.0
CC(=O)c1nccc(-c2cccs2)n1 + chlorine, ClCl → O=C(CCl)c1nccc(-c2cccs2)n1 + hydrogen chloride, Cl: chlorination of a saturated carbon; -24.4; -23.6
CC(=O)c1nccc(-c2cccs2)n1 + hydrogen, [H][H] → CC(O)c1nccc(-c2cccs2)n1: hydrogenation of the C=O bond; -19.5; -10.4
CC(=O)c1nccc(-c2cccs2)n1 + hydroxylamine, NO → CC(=NO)c1nccc(-c2cccs2)n1 + water, O: oxime formation; -13.2; -10.7
CC(=O)c1nccc(-c2cccs2)n1 + nitric acid, O[N+](=O)[O-] → CC(=O)c1ncc([N+](=O)[O-])c(-c2cccs2)n1 + water, O: nitration of the aromatic ring with nitric acid; -20.4; -19.0
CC(=O)c1nccc(C(=O)O)n1 + chlorine, ClCl → O=C(O)c1ccnc(C(=O)CCl)n1 + hydrogen chloride, Cl: chlorination of a saturated carbon; -23.6; -22.8
CC(=O)c1nccc(C(=O)O)n1 + water, O → CC(O)(O)c1nccc(C(=O)O)n1: hydration of the carbonyl group; -7.5; 4.4
CC(=O)c1nccc(C(=O)O)n1 → CC(=O)c1ncccn1 + carbon dioxide, O=C=O: loss of carbon dioxide; -4.1; -15.1
CC(=O)c1nccc(C(=O)O)n1 + methanol, CO → COC(C)(O)c1nccc(C(=O)O)n1: addition of methanol to the carbonyl group; -11.6; 1.8
CC(=O)c1nccc(C2CCC2)n1 + methane, C → ethane, CC + O=Cc1nccc(C2CCC2)n1: exchange of groups with methane; 9.5; 8.7
CC(=O)c1nccc(C2CCC2)n1 + methanol, CO → COC(C)(O)c1nccc(C2CCC2)n1: addition of methanol to the carbonyl group; -11.4; 2.2
CC(=O)c1nccc(C2CCC2)n1 + hydrogen, [H][H] → CCCCc1ccnc(C(C)=O)n1: opening of the four-membered ring with hydrogen; -33.4; -26.2
CC(=O)c1nccc(C2CCC2)n1 + nitric acid, O[N+](=O)[O-] → CC(=O)c1ncc([N+](=O)[O-])c(C2CCC2)n1 + water, O: nitration of the aromatic ring with nitric acid; -23.7; -22.2
CC(=O)c1nccc(O)n1 + hydrogen cyanide, C#N → CC(O)(C#N)c1nccc(O)n1: addition of hydrogen cyanide to the carbonyl group; -13.9; -2.2
CC(=O)c1nccc(O)n1 + chlorine, ClCl → O=C(CCl)c1nccc(O)n1 + hydrogen chloride, Cl: chlorination of a saturated carbon; -24.1; -23.4
CC(=O)c1nccc(O)n1 + hydroxylamine, NO → CC(=NO)c1nccc(O)n1 + water, O: oxime formation; -12.6; -10.2
CC(=O)c1nccc(O)n1 + methane, C → ethane, CC + O=Cc1nccc(O)n1: exchange of groups with methane; 9.7; 8.9